**Bonds broken and formed (computed, isolated molecules, 298.15 K, bond dissociation enthalpies in kJ/mol, from a machine-learned potential, ±2 kJ/mol)**

O=[N+]([O-])c1ncccc1Cl + O -> O=[N+]([O-])c1ncccc1O + Cl: ΔH -36 kJ/mol
  broken: C-Cl in O=[N+]([O-])c1ncccc1Cl 390, O-H in O 496
  formed: C-O in O=[N+]([O-])c1ncccc1O 491, Cl-H in Cl 431